**Bond strengths of N#CCC(O)O (computed, gas phase, 298.15 K, from a machine-learned potential, ±1.8 kJ/mol)**

bond: radicals formed, bond dissociation enthalpy (kJ/mol)
- C-C: [C]#N + [CH2]C(O)O, 508
- C-C: [CH2]C#N + O[CH]O, 352
- C-O: N#CC[CH]O + [OH], 420
- C-H: N#C[CH]C(O)O + [H], 402
- C-H: N#CC[C](O)O + [H], 401
- O-H: N#CCC([O])O + [H], 453